Bonds broken and formed, computed (gas phase, 298.15 K, bond dissociation enthalpies in kJ/mol, from a machine-learned potential, ±1.8 kJ/mol)

[C-]#[N+]CCOC + water (O) → [C-]#[N+]CO + dimethyl ether (COC); broken C-C in [C-]#[N+]CCOC 339.6, O-H in water (O) 496.4; formed C-O in [C-]#[N+]CO 370.8, C-H in dimethyl ether (COC) 402.0; ΔH 836.0 - 772.8 = 63.2 kJ/mol